Reaction enthalpies from bond strengths, computed (gas phase, 298.15 K, bond dissociation enthalpies in kJ/mol, ±2 kJ/mol)

CC(C)(C)CCN=[N+]=[N-] + hydrogen bromide (Br) -> CC(C)(C)Br + CCN=[N+]=[N-]
Broken: C-C in CC(C)(C)CCN=[N+]=[N-] 363.1, Br-H in hydrogen bromide (Br) 364.7
Formed: C-Br in CC(C)(C)Br 297.3, C-H in CCN=[N+]=[N-] 429.9
ΔH = 727.8 - 727.2 = 0.6 kJ/mol

Nn1ccc(=O)cc1 + chloromethane (CCl) -> methane (C) + Nn1ccc(=O)c(Cl)c1
Broken: H-C in Nn1ccc(=O)cc1 483.4, C-Cl in chloromethane (CCl) 349.7
Formed: H-C in methane (C) 438.0, C-Cl in Nn1ccc(=O)c(Cl)c1 407.6
ΔH = 833.1 - 845.6 = -12.5 kJ/mol

C=CC(CC(C=C)C(C)C)c1ccccc1 + chlorine (ClCl) -> C=CC(CC(C=C)C(C)CCl)c1ccccc1 + hydrogen chloride (Cl)
Broken: C-H in C=CC(CC(C=C)C(C)C)c1ccccc1 423.5, Cl-Cl in chlorine (ClCl) 242.0
Formed: C-Cl in C=CC(CC(C=C)C(C)CCl)c1ccccc1 355.0, H-Cl in hydrogen chloride (Cl) 431.1
ΔH = 665.5 - 786.1 = -120.6 kJ/mol

COc1cccc(CCC#N)c1 + hydrogen peroxide (OO) -> water (O) + COc1cccc(C(O)CC#N)c1
Broken: H-C in COc1cccc(CCC#N)c1 375.0, O-O in hydrogen peroxide (OO) 209.5
Formed: H-O in water (O) 496.4, C-O in COc1cccc(C(O)CC#N)c1 356.5
ΔH = 584.5 - 852.9 = -268.4 kJ/mol

CC(=O)OCC(=O)OCCF + hydrogen fluoride (F) -> CC(=O)F + O=C(CO)OCCF
Broken: C-O in CC(=O)OCC(=O)OCCF 426.1, F-H in hydrogen fluoride (F) 570.3
Formed: C-F in CC(=O)F 509.2, O-H in O=C(CO)OCCF 458.3
ΔH = 996.4 - 967.5 = 28.9 kJ/mol